## Calculated geometry (gas phase, Å, at the energy minimum)

### NS(=O)(=O)[C@@]1(CO)CN[C@@H]2CC[C@H](CCO)NC[C@@H]2C1, C12H25N3O4S

45
NS(=O)(=O)[C@@]1(CO)CN[C@@H]2CC[C@H](CCO)NC[C@@H]2C1 C12H25N3O4S
N -0.9744 -4.7051 -1.2041
S 0.1158 -4.3326 -0.0477
O 1.4017 -4.5595 -0.6298
O -0.2787 -5.0056 1.1481
C -0.0520 -2.5546 0.2861
C -1.3937 -2.3184 0.9722
O -2.4578 -2.5274 0.0414
C 1.0695 -2.2047 1.2766
N 1.1650 -0.7539 1.4020
C 1.6045 -0.1524 0.1431
C 2.1128 1.2677 0.3642
C 1.0838 2.3777 0.5773
C 0.3271 2.7435 -0.7003
C -0.1079 4.2108 -0.7247
C -1.0046 4.6165 0.4361
O -2.2598 3.9644 0.4087
N -0.8675 1.8997 -0.8851
C -0.7910 0.5134 -0.4324
C 0.4476 -0.2922 -0.8529
C 0.1438 -1.7890 -1.0312
H -0.6530 -4.4267 -2.1200
H -1.8929 -4.3374 -0.9830
H -1.4083 -1.2989 1.3532
H -1.4777 -3.0129 1.8089
H -3.2849 -2.3599 0.4965
H 2.0038 -2.6481 0.9111
H 0.8447 -2.6393 2.2506
H 1.8287 -0.5328 2.1330
H 2.4504 -0.7298 -0.2663
H 2.7970 1.2412 1.2175
H 2.7243 1.5405 -0.5000
H 0.3898 2.1297 1.3820
H 1.6262 3.2669 0.9041
H 1.0306 2.5987 -1.5326
H 0.7876 4.8380 -0.7204
H -0.6370 4.4107 -1.6604
H -1.1967 5.6886 0.3900
H -0.4921 4.4224 1.3858
H -2.0803 3.0810 0.0483
H -1.1327 1.9251 -1.8614
H -1.6891 0.0169 -0.8032
H -0.8552 0.5104 0.6540
H 0.7795 0.0775 -1.8290
H -0.7385 -1.9135 -1.6600
H 0.9918 -2.2463 -1.5462

Rotational constants (GHz): 0.737, 0.158, 0.146

### NS(=O)(=O)[C@@]1(COc2nnc3c(n2)NC3)CCC[C@H]2CCCC[C@@H]21, C15H23N5O3S

47
NS(=O)(=O)[C@@]1(COc2nnc3c(n2)NC3)CCC[C@H]2CCCC[C@@H]21 C15H23N5O3S
N -2.5149 2.1781 -2.6604
S -0.8986 2.2046 -2.3413
O -0.2456 1.5044 -3.4045
O -0.5472 3.5581 -2.0383
C -0.7409 1.2504 -0.7971
C 0.7719 1.2739 -0.5521
O 1.0164 0.5025 0.6286
C 2.2857 0.3860 1.0219
N 3.2168 1.0022 0.3147
N 4.5368 0.9230 0.7109
C 4.6999 0.1815 1.7503
C 3.6550 -0.4671 2.4378
N 2.3938 -0.3858 2.1520
N 4.4940 -1.0803 3.3484
C 5.6841 -0.3382 2.7902
C -1.5078 2.0691 0.2607
C -1.7904 1.3120 1.5524
C -2.5300 0.0229 1.2434
C -1.6984 -0.8699 0.3365
C -2.4305 -2.1752 0.0330
C -1.5942 -3.1200 -0.8193
C -1.1466 -2.4304 -2.1008
C -0.4237 -1.1217 -1.7992
C -1.3224 -0.1777 -0.9903
H -2.6975 1.7070 -3.5346
H -2.8973 3.1122 -2.6357
H 1.3208 0.8435 -1.3874
H 1.1229 2.2939 -0.4032
H 4.2959 -1.1932 4.3293
H 6.0733 0.4267 3.4580
H 6.4713 -1.0011 2.4449
H -0.9575 2.9896 0.4526
H -2.4726 2.3554 -0.1657
H -2.3864 1.9538 2.2033
H -0.8624 1.0854 2.0764
H -3.4827 0.2530 0.7520
H -2.7675 -0.5166 2.1626
H -0.7703 -1.1121 0.8625
H -3.3648 -1.9411 -0.4904
H -2.7089 -2.6556 0.9738
H -2.1572 -4.0266 -1.0472
H -0.7112 -3.4265 -0.2511
H -2.0220 -2.2209 -2.7241
H -0.4961 -3.0863 -2.6812
H -0.0999 -0.6520 -2.7245
H 0.4723 -1.3422 -1.2107
H -2.2654 -0.0487 -1.5369

Rotational constants (GHz): 0.339, 0.148, 0.127